**Calculated effects of one substituent (gas phase, 298.15 K, ±0.6 kcal/mol)**

Bond dissociation enthalpy

substituent: molecule | product | bond dissociation enthalpy (kcal/mol)
H: FC(F)(F)OCc1ccccc1 | FC(F)(F)OCc1[c]cccc1 + [H] | 113.2
dimethylamino: CN(C)C(OC(F)(F)F)c1ccccc1 | CN(C)C(OC(F)(F)F)c1[c]cccc1 + [H] | 113.3
carbamoyl: NC(=O)C(OC(F)(F)F)c1ccccc1 | NC(=O)C(OC(F)(F)F)c1[c]cccc1 + [H] | 113.4
formyl: O=CC(OC(F)(F)F)c1ccccc1 | O=CC(OC(F)(F)F)c1[c]cccc1 + [H] | 113.6
acetyl: CC(=O)C(OC(F)(F)F)c1ccccc1 | CC(=O)C(OC(F)(F)F)c1[c]cccc1 + [H] | 113.7

Deprotonation enthalpy

substituent: molecule | product | deprotonation enthalpy (kcal/mol)
cyano: CC(=O)NC(N)C(=O)OCC#N | CC(=O)N[C-](N)C(=O)OCC#N | 348.5
acetoxy: CC(=O)NC(N)C(=O)OCOC(C)=O | CC(=O)N[C-](N)C(=O)OCOC(C)=O | 354.7
ethynyl: C#CCOC(=O)C(N)NC(C)=O | C#CCOC(=O)[C-](N)NC(C)=O | 355.1
methyl: CCOC(=O)C(N)NC(C)=O | CCOC(=O)[C-](N)NC(C)=O | 359.7
isopropyl: CC(=O)NC(N)C(=O)OCC(C)C | CC(=O)N[C-](N)C(=O)OCC(C)C | 360.7